**Bond lengths and angles, computed (isolated molecules, atoms numbered as in the SMILES, hydrogens last)**

**CS(=O)(=O)CC(=O)C(=O)CCCl**

| bond | length (Å) |
| --- | --- |
| C1-S2 | 1.763 |
| S2=O3 | 1.429 |
| S2=O4 | 1.437 |
| S2-C5 | 1.788 |
| C5-C6 | 1.509 |
| C6=O7 | 1.209 |
| C6-C8 | 1.533 |
| C8=O9 | 1.207 |
| C8-C10 | 1.502 |
| C10-C11 | 1.510 |
| C11-Cl12 | 1.786 |
| C1-H13 | 1.087 |
| C1-H14 | 1.087 |
| C1-H15 | 1.086 |
| C5-H16 | 1.087 |
| C5-H17 | 1.088 |
| C10-H18 | 1.089 |
| C10-H19 | 1.096 |
| C11-H20 | 1.084 |
| C11-H21 | 1.085 |

| angle | value (degrees) |
| --- | --- |
| C1-S2-O3 | 108.8 |
| C1-S2-O4 | 108.2 |
| C1-S2-C5 | 103.4 |
| O3-S2-O4 | 120.6 |
| O3-S2-C5 | 108.6 |
| O4-S2-C5 | 105.9 |
| S2-C5-C6 | 107.0 |
| C5-C6-O7 | 123.0 |
| C5-C6-C8 | 115.9 |
| O7-C6-C8 | 121.1 |
| C6-C8-O9 | 118.7 |
| C6-C8-C10 | 116.5 |
| O9-C8-C10 | 124.8 |
| C8-C10-C11 | 112.6 |

**CS(=O)(=O)CC(=O)C(=O)CCc1ccccc1**

| bond | length (Å) |
| --- | --- |
| C1-S2 | 1.762 |
| S2=O3 | 1.438 |
| S2=O4 | 1.431 |
| S2-C5 | 1.800 |
| C5-C6 | 1.512 |
| C6=O7 | 1.206 |
| C6-C8 | 1.527 |
| C8=O9 | 1.213 |
| C8-C10 | 1.499 |
| C10-C11 | 1.525 |
| C11-C12 | 1.510 |
| C12:C13 | 1.394 |
| C13:C14 | 1.391 |
| C14:C15 | 1.391 |
| C15:C16 | 1.391 |
| C16:C17 | 1.390 |
| C17:C12 | 1.395 |
| C1-H18 | 1.088 |
| C1-H19 | 1.086 |
| C1-H20 | 1.086 |
| C5-H21 | 1.087 |
| C5-H22 | 1.089 |
| C10-H23 | 1.092 |
| C10-H24 | 1.093 |
| C11-H25 | 1.091 |
| C11-H26 | 1.089 |
| C13-H27 | 1.082 |
| C14-H28 | 1.081 |
| C15-H29 | 1.081 |
| C16-H30 | 1.081 |
| C17-H31 | 1.082 |

| angle | value (degrees) |
| --- | --- |
| C1-S2-O3 | 108.1 |
| C1-S2-O4 | 108.2 |
| C1-S2-C5 | 105.7 |
| O3-S2-O4 | 120.4 |
| O3-S2-C5 | 105.9 |
| O4-S2-C5 | 107.5 |
| S2-C5-C6 | 109.2 |
| C5-C6-O7 | 123.4 |
| C5-C6-C8 | 115.9 |
| O7-C6-C8 | 120.7 |
| C6-C8-O9 | 117.7 |
| C6-C8-C10 | 117.5 |
| O9-C8-C10 | 124.7 |
| C8-C10-C11 | 112.1 |

**CS(=O)(=O)CC(=O)C(=O)CO**

| bond | length (Å) |
| --- | --- |
| C1-S2 | 1.763 |
| S2=O3 | 1.428 |
| S2=O4 | 1.436 |
| S2-C5 | 1.790 |
| C5-C6 | 1.507 |
| C6=O7 | 1.209 |
| C6-C8 | 1.529 |
| C8=O9 | 1.209 |
| C8-C10 | 1.500 |
| C10-O11 | 1.397 |
| C1-H12 | 1.088 |
| C1-H13 | 1.086 |
| C1-H14 | 1.087 |
| C5-H15 | 1.089 |
| C5-H16 | 1.087 |
| C10-H17 | 1.096 |
| C10-H18 | 1.092 |
| O11-H19 | 0.964 |

| angle | value (degrees) |
| --- | --- |
| C1-S2-O3 | 108.8 |
| C1-S2-O4 | 108.3 |
| C1-S2-C5 | 103.4 |
| O3-S2-O4 | 120.8 |
| O3-S2-C5 | 108.3 |
| O4-S2-C5 | 106.0 |
| S2-C5-C6 | 107.4 |
| C5-C6-O7 | 123.3 |
| C5-C6-C8 | 116.2 |
| O7-C6-C8 | 120.5 |
| C6-C8-O9 | 120.1 |
| C6-C8-C10 | 117.3 |
| O9-C8-C10 | 122.5 |
| C8-C10-O11 | 111.4 |

**CS(=O)(=O)CC(=O)C(=O)CS(C)(=O)=O**

| bond | length (Å) |
| --- | --- |
| C1-S2 | 1.759 |
| S2=O3 | 1.435 |
| S2=O4 | 1.429 |
| S2-C5 | 1.791 |
| C5-C6 | 1.506 |
| C6=O7 | 1.207 |
| C6-C8 | 1.533 |
| C8=O9 | 1.207 |
| C8-C10 | 1.505 |
| C10-S11 | 1.791 |
| S11-C12 | 1.760 |
| S11=O13 | 1.435 |
| S11=O14 | 1.430 |
| C1-H15 | 1.086 |
| C1-H16 | 1.087 |
| C1-H17 | 1.088 |
| C5-H18 | 1.087 |
| C5-H19 | 1.090 |
| C10-H20 | 1.090 |
| C10-H21 | 1.087 |
| C12-H22 | 1.086 |
| C12-H23 | 1.087 |
| C12-H24 | 1.088 |

| angle | value (degrees) |
| --- | --- |
| C1-S2-O3 | 108.6 |
| C1-S2-O4 | 109.1 |
| C1-S2-C5 | 104.0 |
| O3-S2-O4 | 120.2 |
| O3-S2-C5 | 107.0 |
| O4-S2-C5 | 106.8 |
| S2-C5-C6 | 111.9 |
| C5-C6-O7 | 123.3 |
| C5-C6-C8 | 116.7 |
| O7-C6-C8 | 120.0 |
| C6-C8-O9 | 119.9 |
| C6-C8-C10 | 116.7 |
| O9-C8-C10 | 123.3 |
| C8-C10-S11 | 111.9 |

**C[S@](=O)CC(=O)C(=O)C[C@H]1CO1**

| bond | length (Å) |
| --- | --- |
| C1-S2 | 1.794 |
| S2=O3 | 1.484 |
| S2-C4 | 1.825 |
| C4-C5 | 1.502 |
| C5=O6 | 1.210 |
| C5-C7 | 1.532 |
| C7=O8 | 1.209 |
| C7-C9 | 1.506 |
| C9-C10 | 1.508 |
| C10-C11 | 1.461 |
| C11-O12 | 1.431 |
| O12-C10 | 1.431 |
| C1-H13 | 1.088 |
| C1-H14 | 1.087 |
| C1-H15 | 1.089 |
| C4-H16 | 1.088 |
| C4-H17 | 1.088 |
| C9-H18 | 1.089 |
| C9-H19 | 1.091 |
| C10-H20 | 1.082 |
| C11-H21 | 1.083 |
| C11-H22 | 1.082 |

| angle | value (degrees) |
| --- | --- |
| C1-S2-O3 | 106.9 |
| C1-S2-C4 | 97.6 |
| O3-S2-C4 | 106.0 |
| S2-C4-C5 | 109.5 |
| C4-C5-O6 | 123.5 |
| C4-C5-C7 | 116.2 |
| O6-C5-C7 | 120.3 |
| C5-C7-O8 | 118.3 |
| C5-C7-C9 | 117.1 |
| O8-C7-C9 | 124.5 |
| C7-C9-C10 | 111.8 |
| C9-C10-C11 | 120.3 |
| C9-C10-O12 | 115.9 |
| C11-C10-O12 | 59.3 |

**C[S@](=O)CC(=O)C(=O)C[C@@H]1CO1**

| bond | length (Å) |
| --- | --- |
| C1-S2 | 1.794 |
| S2=O3 | 1.480 |
| S2-C4 | 1.829 |
| C4-C5 | 1.501 |
| C5=O6 | 1.210 |
| C5-C7 | 1.534 |
| C7=O8 | 1.209 |
| C7-C9 | 1.506 |
| C9-C10 | 1.510 |
| C10-C11 | 1.461 |
| C11-O12 | 1.440 |
| O12-C10 | 1.427 |
| C1-H13 | 1.088 |
| C1-H14 | 1.087 |
| C1-H15 | 1.089 |
| C4-H16 | 1.088 |
| C4-H17 | 1.088 |
| C9-H18 | 1.090 |
| C9-H19 | 1.089 |
| C10-H20 | 1.084 |
| C11-H21 | 1.082 |
| C11-H22 | 1.082 |

| angle | value (degrees) |
| --- | --- |
| C1-S2-O3 | 107.1 |
| C1-S2-C4 | 97.8 |
| O3-S2-C4 | 107.8 |
| S2-C4-C5 | 113.3 |
| C4-C5-O6 | 123.0 |
| C4-C5-C7 | 116.6 |
| O6-C5-C7 | 120.3 |
| C5-C7-O8 | 119.1 |
| C5-C7-C9 | 117.1 |
| O8-C7-C9 | 123.8 |
| C7-C9-C10 | 112.1 |
| C9-C10-C11 | 123.0 |
| C9-C10-O12 | 116.4 |
| C11-C10-O12 | 59.8 |